## Calculated conformers (gas phase, atoms numbered as in the SMILES, hydrogens last, from a machine-learned potential, ±0.4 kJ/mol)

### Nc1nc(CN[C@@H]2CCCN2)cc(OC[C@]23CCOC[C@H]2C3)n1

conformer: shape | energy above the lowest (kJ/mol)
1: H24-N1-C2-N3 162°; N3-C4-C5-N6 56°; C4-C5-N6-C7 64°; C5-N6-C7-C8 -169°; C12-C13-O14-C15 175° | 0.00
2: H24-N1-C2-N3 17°; N3-C4-C5-N6 93°; C4-C5-N6-C7 -88°; C5-N6-C7-C8 174°; C12-C13-O14-C15 180°; hydrogen bond N11-H···N3 2.14 Å | 3.11
3: H24-N1-C2-N3 -163°; N3-C4-C5-N6 -162°; C4-C5-N6-C7 101°; C5-N6-C7-C8 -67°; C12-C13-O14-C15 -178° | 4.61
4: H24-N1-C2-N3 -18°; N3-C4-C5-N6 164°; C4-C5-N6-C7 -81°; C5-N6-C7-C8 -76°; C12-C13-O14-C15 -180° | 7.62
5: H24-N1-C2-N3 -164°; N3-C4-C5-N6 -95°; C4-C5-N6-C7 61°; C5-N6-C7-C8 -91°; C12-C13-O14-C15 176° | 12.35

### Nc1nc(CO[C@@](O)(S)[C@@H]2CCCNC2)[nH]c1[C@@H](O)B(O)O

1: H23-N1-C2-N3 151°; N3-C4-C5-O6 149°; C4-C5-O6-C7 -92°; C5-O6-C7-O8 -60°; O6-C7-O8-H27 -58°; C7 on C10 equatorial; hydrogen bond O21-H···O19 2.12 Å | 0.00
2: H23-N1-C2-N3 -115°; N3-C4-C5-O6 -148°; C4-C5-O6-C7 -158°; C5-O6-C7-O8 -47°; O6-C7-O8-H27 172°; C7 on C10 axial | 10.86
3: H23-N1-C2-N3 -138°; N3-C4-C5-O6 -165°; C4-C5-O6-C7 -174°; C5-O6-C7-O8 -180°; O6-C7-O8-H27 62°; C7 on C10 axial; hydrogen bond O22-H···O19 2.13 Å | 18.25
4: H23-N1-C2-N3 -140°; N3-C4-C5-O6 168°; C4-C5-O6-C7 166°; C5-O6-C7-O8 178°; O6-C7-O8-H27 165°; hydrogen bond O21-H···O19 2.09 Å | 29.45
5: H23-N1-C2-N3 105°; N3-C4-C5-O6 119°; C4-C5-O6-C7 102°; C5-O6-C7-O8 -43°; O6-C7-O8-H27 92°; hydrogen bond N16-H···O8 2.12 Å | 37.81

### Nc1nc(CO[C@@](O)(S)[C@H]2CCCNC2)[nH]c1[C@H](O)B(O)O

1: H23-N1-C2-N3 68°; N3-C4-C5-O6 101°; C4-C5-O6-C7 98°; C5-O6-C7-O8 -53°; O6-C7-O8-H27 -75°; C7 on C10 equatorial; hydrogen bond N16-H···O8 2.27 Å; hydrogen bond O22-H···O19 2.09 Å | 0.00
2: H23-N1-C2-N3 31°; N3-C4-C5-O6 176°; C4-C5-O6-C7 -165°; C5-O6-C7-O8 60°; O6-C7-O8-H27 65°; C7 on C10 equatorial; hydrogen bond O21-H···O19 2.16 Å | 8.58
3: H23-N1-C2-N3 -84°; N3-C4-C5-O6 130°; C4-C5-O6-C7 -179°; C5-O6-C7-O8 -52°; O6-C7-O8-H27 82°; C7 on C10 equatorial; hydrogen bond O22-H···O19 2.16 Å | 10.24
4: H23-N1-C2-N3 15°; N3-C4-C5-O6 53°; C4-C5-O6-C7 -93°; C5-O6-C7-O8 26°; O6-C7-O8-H27 52°; C7 on C10 equatorial; hydrogen bond O8-H···N3 1.89 Å; hydrogen bond O21-H···O19 2.12 Å | 22.27
5: H23-N1-C2-N3 -108°; N3-C4-C5-O6 136°; C4-C5-O6-C7 -89°; C5-O6-C7-O8 -56°; O6-C7-O8-H27 145°; hydrogen bond O19-H···O21 2.29 Å | 58.15

### Nc1nc(F)cc(C(=O)O)n1

1: H12-N1-C2-N3 -169°; C6-C7-C8-O9 1°; C7-C8-O10-H15 0°; hydrogen bond O10-H···N11 1.99 Å | 0.00
2: H12-N1-C2-N3 169°; C6-C7-C8-O9 0°; C7-C8-O10-H15 180° | 12.08
3: H12-N1-C2-N3 13°; C6-C7-C8-O9 -179°; C7-C8-O10-H15 -180° | 15.96

### Nc1nc(F)nc([C@@H](O)S(=O)(=O)N[C@H]2Cc3n[nH]cc3CCO2)n1

1: H25-N1-C2-N3 -173°; N6-C7-C8-O9 -32°; C7-C8-O9-H28 59°; C7-C8-S10-O11 3°; C8-S10-N13-C14 77°; hydrogen bond O9-H···O23 1.83 Å | 0.00
2: H25-N1-C2-N3 4°; N6-C7-C8-O9 174°; C7-C8-O9-H28 21°; C7-C8-S10-O11 -172°; C8-S10-N13-C14 82°; hydrogen bond O9-H···N24 2.06 Å | 4.72
3: H25-N1-C2-N3 2°; N6-C7-C8-O9 -10°; C7-C8-O9-H28 21°; C7-C8-S10-O11 -40°; C8-S10-N13-C14 82°; hydrogen bond O9-H···N6 2.04 Å | 8.52
4: H25-N1-C2-N3 -173°; N6-C7-C8-O9 -30°; C7-C8-O9-H28 41°; C7-C8-S10-O11 46°; C8-S10-N13-C14 57°; hydrogen bond O9-H···N6 2.19 Å | 10.82
5: H25-N1-C2-N3 -174°; N6-C7-C8-O9 -15°; C7-C8-O9-H28 19°; C7-C8-S10-O11 83°; C8-S10-N13-C14 -70°; hydrogen bond O9-H···N6 2.01 Å | 14.12

### Nc1nc(N)c([N+](=O)[O-])c([C@@H](c2nnn[nH]2)[C@@H](NO)OCO)n1

1: H24-N1-C2-N3 -172°; N3-C4-N5-H26 -3°; C4-C6-N7-O8 -27°; C6-C10-C11-C12 102°; C10-C11-C12-N13 103°; hydrogen bond N5-H···O8 1.96 Å; hydrogen bond N16-H···O9 2.11 Å; hydrogen bond O22-H···N13 2.09 Å | 0.00
2: H24-N1-C2-N3 -167°; N3-C4-N5-H26 -6°; C4-C6-N7-O8 146°; C6-C10-C11-C12 163°; C10-C11-C12-N13 -134°; hydrogen bond N5-H···O9 1.98 Å; hydrogen bond O22-H···O8 2.30 Å | 10.42
3: H24-N1-C2-N3 -11°; N3-C4-N5-H26 4°; C4-C6-N7-O8 19°; C6-C10-C11-C12 55°; C10-C11-C12-N13 25°; hydrogen bond N5-H···O8 1.92 Å; hydrogen bond N16-H···O22 2.14 Å; hydrogen bond N18-H···N23 2.30 Å | 15.33
4: H24-N1-C2-N3 165°; N3-C4-N5-H26 -167°; C4-C6-N7-O8 -31°; C6-C10-C11-C12 127°; C10-C11-C12-N13 -153°; hydrogen bond N5-H···O8 1.97 Å; hydrogen bond N16-H···N23 2.20 Å; hydrogen bond O22-H···N13 1.99 Å | 21.20